**Computed bonds broken and formed (gas phase, 298.15 K, bond dissociation enthalpies in kJ/mol, from a machine-learned potential, ±2 kJ/mol)**

O=C(O)CC=CCO + CCl → CO + O=C(O)CC=CCCl
Broken: O-C in O=C(O)CC=CCO 333, C-Cl in CCl 350
Formed: O-C in CO 384, C-Cl in O=C(O)CC=CCCl 292
ΔH = 683 - 676 = 7 kJ/mol